Calculated positions (Å), relaxed molecules. Atoms in the order of the SMILES, hydrogens last

atom,x (Å),y (Å),z (Å)
C1,0.151,-1.955,-3.258
C2,0.721,-1.089,-2.231
C3,1.171,-0.357,-1.377
C4,1.765,0.479,-0.394
C5,1.164,1.250,0.545
N6,-0.155,1.499,0.819
C7,-0.483,2.212,2.036
C8,-1.234,0.774,0.205
S9,-1.949,-0.563,1.216
C10,-0.492,-1.602,1.433
H11,-0.068,-1.394,-4.165
H12,-0.778,-2.408,-2.909
H13,0.840,-2.758,-3.514
H14,2.844,0.521,-0.395
H15,1.827,1.811,1.190
H16,-1.383,2.806,1.874
H17,0.332,2.883,2.293
H18,-0.672,1.534,2.872
H19,-0.901,0.370,-0.743
H20,-2.072,1.451,0.032
H21,0.285,-1.068,1.976
H22,-0.809,-2.462,2.018
H23,-0.104,-1.933,0.473

SMILES: CC#C/C=C\N(C)CSC


atom,x (Å),y (Å),z (Å)
C1,4.228,-1.840,-1.247
O2,3.972,-0.821,-0.302
C3,2.669,-0.610,0.029
C4,2.436,0.393,0.975
C5,1.149,0.689,1.373
C6,0.043,-0.005,0.852
C7,-1.332,0.305,1.278
C8,-1.535,1.154,2.271
O9,-1.705,1.892,3.153
C10,-2.545,-0.267,0.584
C11,-2.782,0.366,-0.781
C12,-3.254,1.789,-0.654
O13,-3.659,2.304,0.356
O14,-3.197,2.441,-1.831
C15,0.294,-0.999,-0.088
C16,1.594,-1.305,-0.503
H17,5.305,-1.868,-1.375
H18,3.753,-1.620,-2.205
H19,3.881,-2.809,-0.885
H20,3.281,0.930,1.380
H21,0.996,1.477,2.100
H22,-2.418,-1.345,0.471
H23,-3.429,-0.117,1.202
H24,-3.548,-0.176,-1.339
H25,-1.880,0.357,-1.392
H26,-3.533,3.331,-1.664
H27,-0.521,-1.563,-0.518
H28,1.737,-2.084,-1.236

SMILES: COc1ccc(C(=C=O)CCC(=O)O)cc1


atom,x (Å),y (Å),z (Å)
C1,0.923,2.361,2.710
S2,1.712,1.713,1.273
O3,3.089,2.108,1.301
O4,0.893,2.009,0.136
C5,1.700,-0.067,1.525
C6,0.350,-0.661,1.253
S7,-0.814,-0.824,2.388
O8,0.257,-0.983,-0.022
C9,-1.021,-1.431,-0.524
C10,-0.896,-1.569,-2.001
C11,-0.941,-0.319,-2.830
C12,-2.110,-1.259,-2.833
H13,0.888,3.437,2.554
H14,-0.078,1.947,2.788
H15,1.522,2.119,3.583
H16,2.030,-0.255,2.544
H17,2.438,-0.426,0.809
H18,-1.767,-0.684,-0.254
H19,-1.274,-2.366,-0.025
H20,-0.255,-2.369,-2.345
H21,-0.320,-0.278,-3.710
H22,-1.039,0.616,-2.297
H23,-2.279,-1.861,-3.712
H24,-3.007,-0.955,-2.313

SMILES: CS(=O)(=O)CC(=S)OCC1CC1


atom,x (Å),y (Å),z (Å)
C1,-4.328,2.726,-1.812
C2,-3.748,1.648,-1.286
C3,-2.828,0.735,-2.034
Si4,-3.678,-0.907,-2.444
O5,-1.670,0.389,-1.274
C6,-0.808,1.487,-1.073
C7,0.380,1.076,-0.272
C8,0.583,-0.160,0.192
C9,1.737,-0.596,0.984
C10,1.930,-1.967,1.187
C11,3.009,-2.443,1.919
C12,3.897,-1.526,2.457
N13,5.037,-2.014,3.236
O14,5.802,-1.182,3.705
O15,5.159,-3.223,3.369
C16,3.734,-0.158,2.287
C17,2.653,0.298,1.554
H18,-4.119,3.034,-2.829
H19,-5.032,3.319,-1.249
H20,-3.965,1.356,-0.263
H21,-2.527,1.218,-2.974
H22,-4.820,-0.634,-3.338
H23,-2.718,-1.805,-3.112
H24,-4.161,-1.525,-1.195
H25,-0.482,1.885,-2.044
H26,-1.335,2.300,-0.560
H27,1.098,1.867,-0.087
H28,-0.152,-0.920,-0.042
H29,1.227,-2.667,0.760
H30,3.167,-3.497,2.078
H31,4.444,0.521,2.732
H32,2.515,1.363,1.435

SMILES: C=C[C@H]([SiH3])OC/C=C/c1ccc([N+](=O)[O-])cc1